Bond dissociation enthalpy by substituent, computed (isolated molecules, 298.15 K, ±2 kJ/mol)

substituent: molecule; product; bond dissociation enthalpy (kJ/mol)
- H: CC(Br)c1ccco1; C[C](Br)c1ccco1 + [H]; 353.4
- cyclobutyl: BrC(CC1CCC1)c1ccco1; Br[C](CC1CCC1)c1ccco1 + [H]; 353.5
- acetyl: CC(=O)CC(Br)c1ccco1; CC(=O)C[C](Br)c1ccco1 + [H]; 353.8
- phenyl: BrC(Cc1ccccc1)c1ccco1; Br[C](Cc1ccccc1)c1ccco1 + [H]; 357.3
- propargyl: C#CCCC(Br)c1ccco1; C#CCC[C](Br)c1ccco1 + [H]; 357.4
- hydroxy: OCC(Br)c1ccco1; OC[C](Br)c1ccco1 + [H]; 364.9
- carboxy: O=C(O)CC(Br)c1ccco1; O=C(O)C[C](Br)c1ccco1 + [H]; 369.8

- ethyl: CCc1cccc2ccc(CN)cc12; CCc1cccc2[c]cc(CN)cc12 + [H]; 471.4
- cyclopropyl: NCc1ccc2cccc(C3CC3)c2c1; NCc1c[c]c2cccc(C3CC3)c2c1 + [H]; 471.5
- methyl: Cc1cccc2ccc(CN)cc12; Cc1cccc2[c]cc(CN)cc12 + [H]; 471.6
- dimethylamino: CN(C)c1cccc2ccc(CN)cc12; CN(C)c1cccc2[c]cc(CN)cc12 + [H]; 471.7
- methylthio: CSc1cccc2ccc(CN)cc12; CSc1cccc2[c]cc(CN)cc12 + [H]; 471.8
- methoxy: COc1cccc2ccc(CN)cc12; COc1cccc2[c]cc(CN)cc12 + [H]; 472.3
- carboxy: NCc1ccc2cccc(C(=O)O)c2c1; NCc1c[c]c2cccc(C(=O)O)c2c1 + [H]; 472.3
- methylsulfonyl: CS(=O)(=O)c1cccc2ccc(CN)cc12; CS(=O)(=O)c1cccc2[c]cc(CN)cc12 + [H]; 472.6
- chloro: NCc1ccc2cccc(Cl)c2c1; NCc1c[c]c2cccc(Cl)c2c1 + [H]; 472.7
- acetoxy: CC(=O)Oc1cccc2ccc(CN)cc12; CC(=O)Oc1cccc2[c]cc(CN)cc12 + [H]; 472.7
- trifluoromethyl: NCc1ccc2cccc(C(F)(F)F)c2c1; NCc1c[c]c2cccc(C(F)(F)F)c2c1 + [H]; 472.9
- nitro: NCc1ccc2cccc([N+](=O)[O-])c2c1; NCc1c[c]c2cccc([N+](=O)[O-])c2c1 + [H]; 473.4

- formyl: CC(C)CC#CCC=O; CC(C)CC#C[CH]C=O + [H]; 341.2
- dimethylamino: CC(C)CC#CCN(C)C; CC(C)CC#C[CH]N(C)C + [H]; 341.9
- acetyl: CC(=O)CC#CCC(C)C; CC(=O)[CH]C#CCC(C)C + [H]; 345.2
- mercapto: CC(C)CC#CCS; CC(C)CC#C[CH]S + [H]; 351.6
- carboxy: CC(C)CC#CCC(=O)O; CC(C)CC#C[CH]C(=O)O + [H]; 351.8
- methoxy: COCC#CCC(C)C; CO[CH]C#CCC(C)C + [H]; 357.3
- carbamoyl: CC(C)CC#CCC(N)=O; CC(C)CC#C[CH]C(N)=O + [H]; 358.4
- nitro: CC(C)CC#CC[N+](=O)[O-]; CC(C)CC#C[CH][N+](=O)[O-] + [H]; 359.7
- acetoxy: CC(=O)OCC#CCC(C)C; CC(=O)O[CH]C#CCC(C)C + [H]; 364.5
- aminomethyl: CC(C)CC#CCCN; CC(C)CC#C[CH]CN + [H]; 372.9
- methylsulfonyl: CC(C)CC#CCS(C)(=O)=O; CC(C)CC#C[CH]S(C)(=O)=O + [H]; 377.5
- trifluoromethyl: CC(C)CC#CCC(F)(F)F; CC(C)CC#C[CH]C(F)(F)F + [H]; 380.4